Calculated reaction energies (isolated molecules, 298.15 K, ±2 to 6 kJ/mol)

reaction: type, reaction enthalpy (kJ/mol)
- O=C(C=CCF)CBr + ammonia (N) -> NCC(=O)C=CCF + hydrogen bromide (Br): exchange of bromine for amino, 7.8
- O=C(C=CCF)CBr + hydrogen cyanide (C#N) -> N#CC(O)(C=CCF)CBr: addition of hydrogen cyanide to the carbonyl group, -40.5
- O=C(C=CCF)CBr + water (O) -> O=C(CBr)CC(O)CF: addition of water to the C=C bond, -48.3
- O=C(C=CCF)CBr + bromine (BrBr) -> O=C(CBr)C(Br)C(Br)CF: addition of bromine to the C=C bond, -99.0
- O=C(C=CCF)CBr + chlorine (ClCl) -> O=C(C=CC(F)Cl)CBr + hydrogen chloride (Cl): chlorination of a saturated carbon, -121.6
- O=C(C=CCF)CBr + methane (C) -> bromoethane (CCBr) + O=CC=CCF: exchange of groups with methane, 22.4
- O=C(C=CCF)CBr + hydrogen ([H][H]) -> OC(C=CCF)CBr: hydrogenation of the C=O bond, -68.6
- O=C(C=CCF)CBr + methane (C) -> C=CC(=O)CBr + CCF: exchange of groups with methane, 16.1
- CC(=O)Nc1cc(C(=O)CC2(C=O)CCCC2)c2ccncc2c1 + hydrogen ([H][H]) -> CC(=O)Nc1cc(C(O)CC2(C=O)CCCC2)c2ccncc2c1: hydrogenation of the C=O bond, -65.0
- CC(=O)Nc1cc(C(=O)CC2(C=O)CCCC2)c2ccncc2c1 + nitric acid (O[N+](=O)[O-]) -> CC(=O)Nc1cc(C(=O)CC2(C=O)CCCC2)c2ccncc2c1[N+](=O)[O-] + water (O): nitration of the aromatic ring with nitric acid, -105.3
- CC(=O)Nc1cc(C(=O)CC2(C=O)CCCC2)c2ccncc2c1 + hydrogen peroxide (OO) -> CC(=O)Nc1cc(C(=O)CC2(C(=O)O)CCCC2)c2ccncc2c1 + water (O): oxidation of the C(=O)-H group with hydrogen peroxide, -366.2
- CC(=O)Nc1cc(C(=O)CC2(C=O)CCCC2)c2ccncc2c1 + hydrogen cyanide (C#N) -> CC(=O)Nc1cc(C(O)(C#N)CC2(C=O)CCCC2)c2ccncc2c1: addition of hydrogen cyanide to the carbonyl group, -38.5
- CC(=O)Nc1cc(C(=O)CC2(C=O)CCCC2)c2ccncc2c1 + methanol (CO) -> COC(O)C1(CC(=O)c2cc(NC(C)=O)cc3cnccc23)CCCC1: addition of methanol to the carbonyl group, -56.7
- CC(=O)Nc1cc(C(=O)CC2(C=O)CCCC2)c2ccncc2c1 + chlorine (ClCl) -> O=CC1(CC(=O)c2cc(NC(=O)CCl)cc3cnccc23)CCCC1 + hydrogen chloride (Cl): chlorination of a saturated carbon, -107.8
- CC(=O)Nc1cc(C(=O)CC2(C=O)CCCC2)c2ccncc2c1 + methanol (CO) -> COC(O)(CC1(C=O)CCCC1)c1cc(NC(C)=O)cc2cnccc12: addition of methanol to the carbonyl group, -30.4
- CC(=O)Nc1cc(C(=O)CC2(C=O)CCCC2)c2ccncc2c1 + hydroxylamine (NO) -> CC(=O)Nc1cc(C(CC2(C=O)CCCC2)=NO)c2ccncc2c1 + water (O): oxime formation, -48.0